# Conformers, computed (gas phase, atoms numbered as in the SMILES, hydrogens last, from a machine-learned potential, ±0.1 kcal/mol)

## CC(C)c1cccc(N)c1O

conformer  shape                                                     relative energy (kcal/mol)
1          C1-C2-C4-C5 116°; C7-C8-N9-H22 -31°; C8-C10-O11-H24 -8°   0.00
2          C1-C2-C4-C5 -60°; C7-C8-N9-H22 22°; C8-C10-O11-H24 11°    0.04
3          C1-C2-C4-C5 102°; C7-C8-N9-H22 30°; C8-C10-O11-H24 176°   0.20
4          C1-C2-C4-C5 -116°; C7-C8-N9-H22 30°; C8-C10-O11-H24 178°  1.43

## COc1nc(C(F)(F)F)co1

conformer  shape                              relative energy (kcal/mol)
1          C1-O2-C3-N4 0°; N4-C5-C6-F7 -180°  0.00
2          C1-O2-C3-N4 179°; N4-C5-C6-F7 61°  3.62

## Cc1ccc(CN(C=O)CC2CC2)cc1

conformer  shape                                                                                           relative energy (kcal/mol)
1          C4-C5-C6-N7 137°; C5-C6-N7-C8 121°; C6-N7-C8-O9 177°; C6-N7-C10-C11 -68°; N7-C10-C11-C12 89°    0.00
2          C4-C5-C6-N7 137°; C5-C6-N7-C8 121°; C6-N7-C8-O9 177°; C6-N7-C10-C11 -68°; N7-C10-C11-C12 159°   0.01
3          C4-C5-C6-N7 60°; C5-C6-N7-C8 -115°; C6-N7-C8-O9 180°; C6-N7-C10-C11 -86°; N7-C10-C11-C12 -147°  0.29
4          C4-C5-C6-N7 -55°; C5-C6-N7-C8 124°; C6-N7-C8-O9 176°; C6-N7-C10-C11 -72°; N7-C10-C11-C12 -146°  0.34
5          C4-C5-C6-N7 63°; C5-C6-N7-C8 -103°; C6-N7-C8-O9 -1°; C6-N7-C10-C11 73°; N7-C10-C11-C12 148°     0.54

## NC(=O)CC(=S)OCC1CC1

conformer  shape                                                                                          relative energy (kcal/mol)
1          H12-N1-C2-O3 -169°; N1-C2-C4-C5 -62°; C2-C4-C5-S6 80°; C4-C5-O7-C8 178°; C5-O7-C8-C9 177°      0.00
2          H12-N1-C2-O3 -4°; N1-C2-C4-C5 43°; C2-C4-C5-S6 107°; C4-C5-O7-C8 177°; C5-O7-C8-C9 -172°       0.51
3          H12-N1-C2-O3 169°; N1-C2-C4-C5 63°; C2-C4-C5-S6 -88°; C4-C5-O7-C8 -177°; C5-O7-C8-C9 178°      0.94
4          H12-N1-C2-O3 168°; N1-C2-C4-C5 159°; C2-C4-C5-S6 -92°; C4-C5-O7-C8 -173°; C5-O7-C8-C9 178°     2.03
5          H12-N1-C2-O3 -179°; N1-C2-C4-C5 -168°; C2-C4-C5-S6 -107°; C4-C5-O7-C8 -174°; C5-O7-C8-C9 178°  2.08